Vibrations (calculated, isolated molecules, harmonic)

F[C@@H](C[C@@H]1CO1)c1ccc(Cl)cc1, C10H10ClFO:

Harmonic vibrations (cm^-1): 34, 38, 68, 111, 146, 170, 223, 276, 322, 342, 386, 414, 448, 486, 530, 562, 638, 674, 733, 791, 803, 846, 847, 884, 946, 964, 974, 988, 1035, 1059, 1072, 1108, 1120, 1122, 1135, 1165, 1181, 1196, 1238, 1240, 1290, 1307, 1312, 1329, 1375, 1393, 1442, 1460, 1480, 1533, 1536, 1624, 1650, 3047, 3079, 3108, 3116, 3144, 3178, 3198, 3212, 3213, 3215
Zero-point energy: 112.3 kcal/mol
Entropy at 298.15 K (vibrations below 60 cm^-1 counted as 60): 456.9 J/(mol K)
Rotational constants (GHz): 1.303, 0.349, 0.299

F[C@@H](C[C@H]1CO1)c1ccncc1, C9H10FNO:

Harmonic vibrations (cm^-1): 28, 54, 83, 88, 179, 217, 270, 332, 381, 391, 439, 524, 562, 633, 676, 754, 790, 823, 853, 863, 890, 925, 957, 983, 1006, 1008, 1026, 1090, 1091, 1106, 1115, 1146, 1165, 1180, 1229, 1242, 1264, 1272, 1287, 1298, 1353, 1383, 1398, 1445, 1454, 1468, 1532, 1536, 1613, 1651, 3047, 3071, 3104, 3113, 3152, 3171, 3176, 3188, 3210, 3215
Zero-point energy: 110.8 kcal/mol
Entropy at 298.15 K (vibrations below 60 cm^-1 counted as 60): 430.9 J/(mol K)
Rotational constants (GHz): 2.326, 0.465, 0.420

F[C@@H](CCl)C1CCC1, C6H10ClF:

Harmonic vibrations (cm^-1): 57, 99, 137, 182, 220, 272, 376, 460, 578, 639, 751, 788, 800, 895, 922, 941, 952, 979, 1010, 1058, 1086, 1141, 1162, 1189, 1219, 1257, 1264, 1266, 1278, 1284, 1294, 1360, 1382, 1418, 1485, 1492, 1495, 1520, 3065, 3067, 3070, 3074, 3084, 3097, 3120, 3129, 3141, 3165
Zero-point energy: 95.4 kcal/mol
Entropy at 298.15 K (vibrations below 60 cm^-1 counted as 60): 381.8 J/(mol K)
Rotational constants (GHz): 2.818, 0.995, 0.851

F[C@@H](CCl)OC(F)(F)F, C3H3ClF4O:

Harmonic vibrations (cm^-1): 33, 60, 117, 180, 202, 333, 395, 443, 445, 541, 616, 664, 696, 820, 848, 963, 1072, 1083, 1165, 1216, 1225, 1278, 1300, 1326, 1390, 1452, 1485, 3107, 3115, 3179
Zero-point energy: 44.0 kcal/mol
Entropy at 298.15 K (vibrations below 60 cm^-1 counted as 60): 393.3 J/(mol K)
Rotational constants (GHz): 2.068, 0.893, 0.713

F[C@@H](CCl)c1ccncc1, C7H7ClFN:

Harmonic vibrations (cm^-1): 34, 73, 143, 196, 212, 327, 357, 382, 445, 570, 605, 676, 757, 788, 807, 830, 887, 974, 983, 1005, 1008, 1059, 1083, 1092, 1110, 1181, 1235, 1245, 1265, 1288, 1351, 1366, 1401, 1446, 1491, 1533, 1615, 1651, 3083, 3097, 3166, 3177, 3179, 3200, 3209
Zero-point energy: 80.9 kcal/mol
Entropy at 298.15 K (vibrations below 60 cm^-1 counted as 60): 394.9 J/(mol K)
Rotational constants (GHz): 1.759, 0.800, 0.627

F[C@@H](COC(F)(F)F)Oc1ccccc1, C9H8F4O2:

Harmonic vibrations (cm^-1): 14, 30, 42, 71, 125, 145, 156, 215, 264, 316, 383, 415, 423, 440, 495, 515, 588, 615, 626, 631, 646, 696, 704, 768, 817, 839, 896, 913, 975, 982, 1002, 1019, 1047, 1054, 1103, 1114, 1158, 1170, 1177, 1197, 1198, 1263, 1282, 1283, 1319, 1327, 1360, 1366, 1415, 1471, 1495, 1516, 1534, 1642, 1653, 3076, 3082, 3147, 3188, 3196, 3208, 3214, 3219
Zero-point energy: 103.3 kcal/mol
Entropy at 298.15 K (vibrations below 60 cm^-1 counted as 60): 482.5 J/(mol K)
Rotational constants (GHz): 1.283, 0.258, 0.233